Bond strengths, computed (gas phase, 298.15 K, some bonds left out, machine-learned potential, ±0.4 kcal/mol)

**C#CC(C)=NC**

{"bond": "C-C", "radicals_formed": "[C]#C + C[C]=NC", "bond_dissociation_enthalpy_kcal_per_mol": 119.4}
{"bond": "C-H", "radicals_formed": "C#CC([CH2])=NC + [H]", "bond_dissociation_enthalpy_kcal_per_mol": 88.7}
{"bond": "C-C", "radicals_formed": "C#C[C]=NC + [CH3]", "bond_dissociation_enthalpy_kcal_per_mol": 84.0}
{"bond": "C-H", "radicals_formed": "C#CC(C)=N[CH2] + [H]", "bond_dissociation_enthalpy_kcal_per_mol": 81.2}
{"bond": "C-N", "radicals_formed": "C#CC(C)=[N] + [CH3]", "bond_dissociation_enthalpy_kcal_per_mol": 73.6}

**N#CCc1ccccc1**

{"bond": "C-H", "radicals_formed": "N#CCc1[c]cccc1 + [H]", "bond_dissociation_enthalpy_kcal_per_mol": 113.1}
{"bond": "C-H", "radicals_formed": "N#CCc1cc[c]cc1 + [H]", "bond_dissociation_enthalpy_kcal_per_mol": 112.5}
{"bond": "C-H", "radicals_formed": "N#CCc1c[c]ccc1 + [H]", "bond_dissociation_enthalpy_kcal_per_mol": 112.3}
{"bond": "C-C", "radicals_formed": "[C]#N + [CH2]c1ccccc1", "bond_dissociation_enthalpy_kcal_per_mol": 107.1}
{"bond": "C-C", "radicals_formed": "[CH2]C#N + [c]1ccccc1", "bond_dissociation_enthalpy_kcal_per_mol": 94.6}
{"bond": "C-H", "radicals_formed": "N#C[CH]c1ccccc1 + [H]", "bond_dissociation_enthalpy_kcal_per_mol": 81.7}